# Computed bonds broken and formed (isolated molecules, 298.15 K, bond dissociation enthalpies in kJ/mol, ±2 kJ/mol)

Cc1c[nH]c2cc(Br)ccc12 + water (O) → Oc1c[nH]c2cc(Br)ccc12 + methane (C): ΔH 50 kJ/mol
  broken: C-C in Cc1c[nH]c2cc(Br)ccc12 464, O-H in water (O) 496
  formed: C-O in Oc1c[nH]c2cc(Br)ccc12 472, C-H in methane (C) 438

CC(O)(C#N)c1ccc(Cl)cc1 + bromine (BrBr) → N#CC(O)(CBr)c1ccc(Cl)cc1 + hydrogen bromide (Br): ΔH -38 kJ/mol
  broken: C-H in CC(O)(C#N)c1ccc(Cl)cc1 437, Br-Br in bromine (BrBr) 192
  formed: C-Br in N#CC(O)(CBr)c1ccc(Cl)cc1 302, H-Br in hydrogen bromide (Br) 365

OCc1nc(C2CC2)cs1 + hydrogen ([H][H]) → Cc1nc(C2CC2)cs1 + water (O): ΔH -87 kJ/mol
  broken: C-O in OCc1nc(C2CC2)cs1 336, H-H in hydrogen ([H][H]) 435
  formed: C-H in Cc1nc(C2CC2)cs1 362, O-H in water (O) 496

COC(=O)c1cc2cccc(C)c2[nH]1 + ammonia (N) → COC(N)=O + Cc1cccc2cc[nH]c12: ΔH 4 kJ/mol
  broken: C-C in COC(=O)c1cc2cccc(C)c2[nH]1 489, N-H in ammonia (N) 449
  formed: C-N in COC(N)=O 436, C-H in Cc1cccc2cc[nH]c12 498

C[Si](C)(C)c1cccc(Br)c1 + chlorine (ClCl) → C[Si](C)(C)c1cc(Br)ccc1Cl + hydrogen chloride (Cl): ΔH -124 kJ/mol
  broken: C-H in C[Si](C)(C)c1cccc(Br)c1 466, Cl-Cl in chlorine (ClCl) 242
  formed: C-Cl in C[Si](C)(C)c1cc(Br)ccc1Cl 401, H-Cl in hydrogen chloride (Cl) 431